**Electron affinities of radicals (computed, gas phase, 298.15 K, ±3 kJ/mol)**

radical	anion	electron affinity (kJ/mol)
[CH2]C(=O)Nc1[nH]nnc1C(=O)Oc1cnncc1C(=O)OC	[CH2-]C(=O)Nc1[nH]nnc1C(=O)Oc1cnncc1C(=O)OC	298.7
COC(=O)c1cnncc1OC(=O)c1nn[nH]c1[N]C(C)=O	COC(=O)c1cnncc1OC(=O)c1nn[nH]c1[N-]C(C)=O	402.3
COC(=O)c1cnncc1OC(=O)C1=C(NC(C)=O)[N]N=N1	COC(=O)c1cnncc1OC(=O)c1nn[n-]c1NC(C)=O	410.5